Conformers, calculated (isolated molecules, atoms numbered as in the SMILES, hydrogens last, from a machine-learned potential, ±0.1 kcal/mol)

C1CO[C@H]2[C@H](C1)CC[C@H]1CCSCCC[C@@H]12

conformer	shape	ΔE (kcal/mol)
1	C16 on C4 equatorial; C7 on C5 equatorial; O3 on C4 equatorial; C6 on C5 equatorial; C10 on C9 equatorial; C15 on C16 equatorial	0.00
2	C16 on C4 equatorial; C7 on C5 equatorial; O3 on C4 equatorial; C6 on C5 equatorial; C10 on C9 equatorial; C15 on C16 equatorial	2.53
3	C16 on C4 equatorial; C7 on C5 equatorial; O3 on C4 equatorial; C6 on C5 equatorial; C10 on C9 equatorial; C15 on C16 equatorial	5.66
4	differs in other angles	5.81
5	differs in other angles	6.23

C#C/C=C/CO[C@H]([SiH3])C=C

conformer	shape	ΔE (kcal/mol)
1	C3-C4-C5-O6 3°; C4-C5-O6-C7 -169°; C5-O6-C7-Si8 -160°; O6-C7-C9-C10 14°	0.00
2	C3-C4-C5-O6 6°; C4-C5-O6-C7 84°; C5-O6-C7-Si8 -159°; O6-C7-C9-C10 13°	0.12
3	C3-C4-C5-O6 9°; C4-C5-O6-C7 82°; C5-O6-C7-Si8 -166°; O6-C7-C9-C10 -133°	0.39
4	C3-C4-C5-O6 1°; C4-C5-O6-C7 -180°; C5-O6-C7-Si8 -171°; O6-C7-C9-C10 -137°	0.40
5	C3-C4-C5-O6 -5°; C4-C5-O6-C7 -79°; C5-O6-C7-Si8 -92°; O6-C7-C9-C10 7°	1.05

Cc1nnsc1/C=N\O

conformer	shape	ΔE (kcal/mol)
1	S5-C6-C7-N8 0°; C7-N8-O9-H14 180°	0.00
2	S5-C6-C7-N8 0°; C7-N8-O9-H14 180°	0.17
3	S5-C6-C7-N8 -131°; C7-N8-O9-H14 177°	3.69

C[Si](C)(C)c1c(C#CCl)c2c(c3nnsc13)[C@H](NN)CC2

conformer	shape	ΔE (kcal/mol)
1	C1-Si2-C5-C6 -62°; C11-C17-N18-N19 -47°; C17-N18-N19-H33 92°	0.00
2	C1-Si2-C5-C6 178°; C11-C17-N18-N19 -53°; C17-N18-N19-H33 87°	0.79
3	C1-Si2-C5-C6 179°; C11-C17-N18-N19 87°; C17-N18-N19-H33 156°; hydrogen bond N19-H···N13 2.24 Å	1.52
4	C1-Si2-C5-C6 179°; C11-C17-N18-N19 172°; C17-N18-N19-H33 156°	1.57
5	C1-Si2-C5-C6 61°; C11-C17-N18-N19 72°; C17-N18-N19-H33 -27°; hydrogen bond N19-H···N13 2.26 Å	2.04